Bonds broken and formed (computed, gas phase, 298.15 K, bond dissociation enthalpies in kcal/mol, ±0.5 kcal/mol):

CCOCC#N + O → N#CCOCCO + [H][H]: ΔH 21.5 kcal/mol
  broken: C-H in CCOCC#N 102.9, O-H in O 118.6
  formed: C-O in N#CCOCCO 95.9, H-H in [H][H] 104.1

C#Cc1c[nH]c(C=C)n1 + Br → C=Cc1nc(Br)c[nH]1 + C#C: ΔH 13.1 kcal/mol
  broken: C-C in C#Cc1c[nH]c(C=C)n1 144.2, Br-H in Br 87.2
  formed: C-Br in C=Cc1nc(Br)c[nH]1 85.1, C-H in C#C 133.2

CC=CCc1ccccc1 + O → OC=CCc1ccccc1 + C: ΔH 6.0 kcal/mol
  broken: C-C in CC=CCc1ccccc1 101.8, O-H in O 118.6
  formed: C-O in OC=CCc1ccccc1 109.7, C-H in C 104.7

Fc1coc(C(F)(F)F)n1 + ClCl → Fc1nc(C(F)(F)F)oc1Cl + Cl: ΔH -23.2 kcal/mol
  broken: C-H in Fc1coc(C(F)(F)F)n1 124.2, Cl-Cl in ClCl 57.8
  formed: C-Cl in Fc1nc(C(F)(F)F)oc1Cl 102.2, H-Cl in Cl 103.0

N#Cc1cscc1C(=O)O + O → O=C(O)c1cscc1O + C#N: ΔH 9.0 kcal/mol
  broken: C-C in N#Cc1cscc1C(=O)O 134.3, O-H in O 118.6
  formed: C-O in O=C(O)c1cscc1O 117.6, C-H in C#N 126.3